# Conformers (calculated, gas phase, atoms numbered as in the SMILES, hydrogens last, ±0.004 eV)

## Fc1ccc([SiH2]OCBr)cc1

conformer: shape, ΔE (eV)
- 1: C4-C5-Si6-O7 131°; C5-Si6-O7-C8 121°; Si6-O7-C8-Br9 -81°, 0.000
- 2: C4-C5-Si6-O7 114°; C5-Si6-O7-C8 -57°; Si6-O7-C8-Br9 179°, 0.094

## O=C(O)COC(=O)CCc1ccccc1

- 1: O1-C2-O3-H16 0°; O1-C2-C4-O5 5°; C2-C4-O5-C6 73°; C4-O5-C6-O7 5°; O5-C6-C8-C9 -153°, 0.000
- 2: O1-C2-O3-H16 0°; O1-C2-C4-O5 -6°; C2-C4-O5-C6 -72°; C4-O5-C6-O7 -5°; O5-C6-C8-C9 -177°, 0.023
- 3: O1-C2-O3-H16 -1°; O1-C2-C4-O5 7°; C2-C4-O5-C6 73°; C4-O5-C6-O7 3°; O5-C6-C8-C9 160°, 0.043
- 4: O1-C2-O3-H16 179°; O1-C2-C4-O5 167°; C2-C4-O5-C6 146°; C4-O5-C6-O7 2°; O5-C6-C8-C9 104°, 0.061
- 5: O1-C2-O3-H16 -1°; O1-C2-C4-O5 -10°; C2-C4-O5-C6 156°; C4-O5-C6-O7 4°; O5-C6-C8-C9 49°, 0.066

## COP(=O)(CP(C)C)OC

- 1: C1-O2-P3-O4 -52°; O2-P3-C5-P6 -178°; P3-C5-P6-C7 178°; O2-P3-O9-C10 -153°, 0.000
- 2: C1-O2-P3-O4 48°; O2-P3-C5-P6 -82°; P3-C5-P6-C7 35°; O2-P3-O9-C10 162°, 0.039
- 3: C1-O2-P3-O4 35°; O2-P3-C5-P6 178°; P3-C5-P6-C7 -79°; O2-P3-O9-C10 -78°, 0.047
- 4: C1-O2-P3-O4 -41°; O2-P3-C5-P6 20°; P3-C5-P6-C7 169°; O2-P3-O9-C10 74°, 0.070
- 5: C1-O2-P3-O4 22°; O2-P3-C5-P6 45°; P3-C5-P6-C7 -90°; O2-P3-O9-C10 -75°, 0.091

## CC(C)/C=C\C(=O)OC[SiH3]

- 1: C1-C2-C4-C5 130°; C4-C5-C6-O7 8°; C5-C6-O8-C9 180°; C6-O8-C9-Si10 -179°, 0.000
- 2: C1-C2-C4-C5 -105°; C4-C5-C6-O7 11°; C5-C6-O8-C9 179°; C6-O8-C9-Si10 -87°, 0.012
- 3: C1-C2-C4-C5 125°; C4-C5-C6-O7 3°; C5-C6-O8-C9 -179°; C6-O8-C9-Si10 87°, 0.013
- 4: C1-C2-C4-C5 94°; C4-C5-C6-O7 164°; C5-C6-O8-C9 -180°; C6-O8-C9-Si10 179°, 0.053

## c1ccc2c(CCCc3nnco3)ncnc2c1

- 1: C4-C5-C6-C7 80°; C5-C6-C7-C8 -177°; C6-C7-C8-C9 70°; C7-C8-C9-N10 6°, 0.000
- 2: C4-C5-C6-C7 107°; C5-C6-C7-C8 -76°; C6-C7-C8-C9 -73°; C7-C8-C9-N10 96°, 0.047
- 3: C4-C5-C6-C7 -165°; C5-C6-C7-C8 66°; C6-C7-C8-C9 66°; C7-C8-C9-N10 5°, 0.051
- 4: C4-C5-C6-C7 171°; C5-C6-C7-C8 -71°; C6-C7-C8-C9 -64°; C7-C8-C9-N10 97°, 0.069
- 5: C4-C5-C6-C7 -179°; C5-C6-C7-C8 -180°; C6-C7-C8-C9 -63°; C7-C8-C9-N10 105°, 0.078

## C[C@@H](C(=O)O)c1cn[nH]c1SC[C@]1(C)Cc2nnoc2C1

- 1: C1-C2-C3-O4 -144°; C2-C3-O5-H26 177°; C1-C2-C6-C7 -43°; N9-C10-S11-C12 -97°; C10-S11-C12-C13 -156°, 0.000
- 2: C1-C2-C3-O4 38°; C2-C3-O5-H26 -177°; C1-C2-C6-C7 -77°; N9-C10-S11-C12 -68°; C10-S11-C12-C13 -73°, 0.054
- 3: C1-C2-C3-O4 22°; C2-C3-O5-H26 -177°; C1-C2-C6-C7 -59°; N9-C10-S11-C12 -113°; C10-S11-C12-C13 89°, 0.056
- 4: C1-C2-C3-O4 130°; C2-C3-O5-H26 -178°; C1-C2-C6-C7 -12°; N9-C10-S11-C12 60°; C10-S11-C12-C13 75°, 0.061
- 5: C1-C2-C3-O4 92°; C2-C3-O5-H26 177°; C1-C2-C6-C7 146°; N9-C10-S11-C12 117°; C10-S11-C12-C13 -83°, 0.099